## Reaction energies, calculated (gas phase, 298.15 K, machine-learned potential, ±0.9 kcal/mol)

reaction	reaction enthalpy (kcal/mol)
OCCC(OC=C[SiH3])c1ccc(Cl)cc1 ⇌ C=CC(OC=C[SiH3])c1ccc(Cl)cc1 + O (water)	11.0
C=CC (propene) + [SiH3]C=COCc1ccc(Cl)cc1 ⇌ C=CC(OC=C[SiH3])c1ccc(Cl)cc1 + C (methane)	-5.0
[SiH3]C=COC(c1ccc(Cl)cc1)C1CC=CCC1 ⇌ C=CC(OC=C[SiH3])c1ccc(Cl)cc1 + C=CC=C (1,3-butadiene)	41.8
C=CC(OC(Br)C([SiH3])Br)c1ccc(Cl)cc1 ⇌ C=CC(OC=C[SiH3])c1ccc(Cl)cc1 + BrBr (bromine)	26.2
CCC(OC=C[SiH3])c1ccc(Cl)cc1 ⇌ C=CC(OC=C[SiH3])c1ccc(Cl)cc1 + [H][H] (hydrogen)	31.9
C=CC(OC=C[SiH3])c1ccc(Cl)c([N+](=O)[O-])c1 + O (water) ⇌ C=CC(OC=C[SiH3])c1ccc(Cl)cc1 + O[N+](=O)[O-] (nitric acid)	22.7
C=CC(OC=C[SiH3])c1ccc(Cl)cc1Cl + Cl (hydrogen chloride) ⇌ C=CC(OC=C[SiH3])c1ccc(Cl)cc1 + ClCl (chlorine)	27.8
C=CC(OC=C[SiH3])c1ccc(Cl)cc1[N+](=O)[O-] + O (water) ⇌ C=CC(OC=C[SiH3])c1ccc(Cl)cc1 + O[N+](=O)[O-] (nitric acid)	26.3
CCC(OC=C[SiH3])c1ccco1 ⇌ C=CC(OC=C[SiH3])c1ccco1 + [H][H] (hydrogen)	32.2
C=CC(OC=C[SiH3])c1occc1[N+](=O)[O-] + O (water) ⇌ C=CC(OC=C[SiH3])c1ccco1 + O[N+](=O)[O-] (nitric acid)	27.8
C=CC(OC=C[SiH3])c1cc(Cl)co1 + Cl (hydrogen chloride) ⇌ C=CC(OC=C[SiH3])c1ccco1 + ClCl (chlorine)	25.9
[SiH3]C=COC(c1ccco1)C(Br)CBr ⇌ C=CC(OC=C[SiH3])c1ccco1 + BrBr (bromine)	28.7
C=CC(OCC[SiH3])c1ccco1 ⇌ C=CC(OC=C[SiH3])c1ccco1 + [H][H] (hydrogen)	24.0
C=CC(OC=C[SiH3])c1occc1Cl + Cl (hydrogen chloride) ⇌ C=CC(OC=C[SiH3])c1ccco1 + ClCl (chlorine)	26.9
CC(Br)C(OC=C[SiH3])c1ccco1 ⇌ C=CC(OC=C[SiH3])c1ccco1 + Br (hydrogen bromide)	19.1
C=CC (propene) + [SiH3]C=COCc1ccco1 ⇌ C=CC(OC=C[SiH3])c1ccco1 + C (methane)	-4.6
C=COC(C=C)OC(F)(F)F + Cc1ccc(Cl)cc1 ⇌ C=CC(OC=Cc1ccc(Cl)cc1)OC(F)(F)F + C (methane)	-6.8
C=CC(OC1CC=CCC1c1ccc(Cl)cc1)OC(F)(F)F ⇌ C=CC(OC=Cc1ccc(Cl)cc1)OC(F)(F)F + C=CC=C (1,3-butadiene)	39.1
C=CC(OC(Br)Cc1ccc(Cl)cc1)OC(F)(F)F ⇌ C=CC(OC=Cc1ccc(Cl)cc1)OC(F)(F)F + Br (hydrogen bromide)	16.2
FC(F)(F)OC(OC=Cc1ccc(Cl)cc1)C(Br)CBr ⇌ C=CC(OC=Cc1ccc(Cl)cc1)OC(F)(F)F + BrBr (bromine)	27.2
OCCC(OC=Cc1ccc(Cl)cc1)OC(F)(F)F ⇌ C=CC(OC=Cc1ccc(Cl)cc1)OC(F)(F)F + O (water)	10.6
CC(Cl)C(OC=Cc1ccc(Cl)cc1)OC(F)(F)F ⇌ C=CC(OC=Cc1ccc(Cl)cc1)OC(F)(F)F + Cl (hydrogen chloride)	16.5
C=CC(OC(Br)C(Br)c1ccc(Cl)cc1)OC(F)(F)F ⇌ C=CC(OC=Cc1ccc(Cl)cc1)OC(F)(F)F + BrBr (bromine)	23.7
C=CC(OC=Cc1ccc(Cl)c([N+](=O)[O-])c1)OC(F)(F)F + O (water) ⇌ C=CC(OC=Cc1ccc(Cl)cc1)OC(F)(F)F + O[N+](=O)[O-] (nitric acid)	22.5
CC(Br)C(OC=Cc1ccc(N)cc1)C(C)(C)C ⇌ C=CC(OC=Cc1ccc(N)cc1)C(C)(C)C + Br (hydrogen bromide)	14.0
C=CC(OC(Br)C(Br)c1ccc(N)cc1)C(C)(C)C ⇌ C=CC(OC=Cc1ccc(N)cc1)C(C)(C)C + BrBr (bromine)	25.7
CC(O)C(OC=Cc1ccc(N)cc1)C(C)(C)C ⇌ C=CC(OC=Cc1ccc(N)cc1)C(C)(C)C + O (water)	8.3
C=CC(OC(Br)Cc1ccc(N)cc1)C(C)(C)C ⇌ C=CC(OC=Cc1ccc(N)cc1)C(C)(C)C + Br (hydrogen bromide)	16.1
C=C (ethylene) + CC(OC=Cc1ccc(N)cc1)C(C)(C)C ⇌ C=CC(OC=Cc1ccc(N)cc1)C(C)(C)C + C (methane)	-5.0
C=CC(OC(Cl)Cc1ccc(N)cc1)C(C)(C)C ⇌ C=CC(OC=Cc1ccc(N)cc1)C(C)(C)C + Cl (hydrogen chloride)	14.5
CC(Cl)C(OC=Cc1ccc(N)cc1)C(C)(C)C ⇌ C=CC(OC=Cc1ccc(N)cc1)C(C)(C)C + Cl (hydrogen chloride)	12.7
C=CC(Cl)(OC=Cc1ccc(N)cc1)C(C)(C)C + Cl (hydrogen chloride) ⇌ C=CC(OC=Cc1ccc(N)cc1)C(C)(C)C + ClCl (chlorine)	30.0